Dissociation curves, calculated (gas phase, molecules kept rigid in the shapes that they have in contact, zero with the same shapes far apart, ±0.1 kcal/mol):

N[C@@H](O)CF and COC (dimethyl ether), H···O:

distance (Å)	energy (kcal/mol)
1.45	-1.9
1.65	-6.7
1.85	-7.7
2.05	-7.2
2.25	-6.1
2.55	-4.6
2.85	-3.3
3.35	-1.9
3.85	-1.1
4.85	-0.5
5.85	-0.2
7.85	-0.1

CO[SiH2]C(F)F and O (water), Si···O:

distance (Å)	energy (kcal/mol)
2.87	-2.5
3.07	-5.3
3.27	-6.0
3.47	-5.6
3.67	-4.9
3.97	-3.7
4.27	-2.6
4.77	-1.5
5.27	-0.9
6.27	-0.3
7.27	-0.1
9.27	0.0

CS(=O)(=O)CN and CN(C)C (trimethylamine), S···N:

distance (Å)	energy (kcal/mol)
3.37	-4.1
3.57	-6.6
3.77	-7.2
3.97	-6.8
4.17	-6.1
4.47	-4.8
4.77	-3.6
5.27	-2.3
5.77	-1.4
6.77	-0.7
7.77	-0.3
9.77	-0.1

C[C@@H](Cl)P(C)C and CN(C)C (trimethylamine), Cl···C:

distance (Å)	energy (kcal/mol)
3.44	-3.0
3.64	-4.8
3.84	-5.3
4.04	-5.0
4.24	-4.5
4.54	-3.5
4.84	-2.7
5.34	-1.7
5.84	-1.1
6.84	-0.4
7.84	-0.2
9.84	-0.1

N=C(N)CCN and COC (dimethyl ether), H···O:

distance (Å)	energy (kcal/mol)
1.69	-2.4
1.89	-5.1
2.09	-5.7
2.29	-5.4
2.49	-4.8
2.79	-3.7
3.09	-2.7
3.59	-1.6
4.09	-1.0
5.09	-0.4
6.09	-0.1
8.09	0.0

O=C[C@@H]1CCN1 and c1ccsc1 (thiophene), C···S:

distance (Å)	energy (kcal/mol)
3.40	-2.8
3.60	-4.4
3.80	-4.8
4.00	-4.6
4.20	-4.1
4.50	-3.2
4.80	-2.5
5.30	-1.6
5.80	-1.0
6.80	-0.4
7.80	-0.2
9.80	-0.1